**Enthalpies of isomers, computed (gas phase, 298.15 K, ±1.1 kJ/mol)**

C14H16N2O4:

isomer	ΔH relative to the lowest isomer listed (kJ/mol)
CC(=O)[C@]1(C(=O)O)CCC[C@H]1NC(=O)c1ccccn1	0.0
CC(=O)[C@]1(C(=O)O)CCC[C@@H]1NC(=O)c1ccccn1	8.2

C11H18Si:

isomer	ΔH relative to the lowest isomer listed (kJ/mol)
C=C/C=C/C=C/C=C/[Si](C)(C)C	0.0
C=C/C=C/C=C\C=C\[Si](C)(C)C	1.8
C=C/C=C/C=C/C=C\[Si](C)(C)C	2.6
C=C/C=C/C=C\C=C/[Si](C)(C)C	10.1